Electron affinities of radicals (computed, isolated molecules, 298.15 K, ±0.5 kcal/mol)

radical: anion, electron affinity (kcal/mol)
CN(CCN)C(=O)[CH]N: CN(CCN)C(=O)[CH-]N, 24.4
CN(CC[NH])C(=O)CC1CC1: CN(CC[NH-])C(=O)CC1CC1, 28.9
CN(CC[NH])C(=O)CS: CN(CC[NH-])C(=O)CS, 29.7
CN(CC[NH])C(=O)CN: CN(CC[NH-])C(=O)CN, 31.5
CN(CCN)C(=O)C[NH]: CN(CCN)C(=O)C[NH-], 31.9
CN(CC[NH])C(=O)CCc1ccccc1: CN(CC[NH-])C(=O)CCc1ccccc1, 33.1
CN(CCN)C(=O)[CH]C1CC1: CN(CCN)C(=O)[CH-]C1CC1, 36.2
CN(CCN)C(=O)[CH]S: CN(CCN)C(=O)[CH-]S, 37.3
CN(CCO)C(=O)[CH]C1CC1: CN(CCO)C(=O)[CH-]C1CC1, 41.7
CN(CCN)C(=O)[CH]Cc1ccccc1: CN(CCN)C(=O)[CH-]Cc1ccccc1, 42.9
CN(CCN)C(=O)[CH]CO: CN(CCN)C(=O)[CH-]CO, 46.5
CN(CC[O])C(=O)CC1CC1: CN(CC[O-])C(=O)CC1CC1, 54.2
CN(CCN)C(=O)CC[O]: CN(CCN)C(=O)CC[O-], 54.4
CN(CCN)C(=O)C[S]: CN(CCN)C(=O)C[S-], 61.1
CN(CC[O])C(=O)CC(F)(F)F: CN(CC[O-])C(=O)CC(F)(F)F, 62.3
CN(CCO)C(=O)[CH]C(N)=O: CN(CCO)C(=O)[CH-]C(N)=O, 64.5
CN(CCO)C(=O)[CH]C(F)(F)F: CN(CCO)C(=O)[CH-]C(F)(F)F, 67.0
CN(CCO)C(=O)CC([NH])=O: CN(CCO)C(=O)CC([NH-])=O, 83.7